## Calculated geometry and vibrations (gas phase, Å, at the energy minimum)

### CN[C@H]1CCCO[C@@H]1CC1CCCC1, C12H23NO

37
CN[C@H]1CCCO[C@@H]1CC1CCCC1
H 3.3207 -2.5141 -0.3462
N -1.7045 2.3658 -0.8251
C 1.7425 -0.2954 -0.0343
H -4.3925 -1.1300 0.5176
C -2.2919 -1.5654 0.6376
C -3.4623 -0.6084 0.7500
H 3.3962 0.8877 -0.8435
C 4.1203 -0.6919 0.5173
C -0.7931 0.1249 -0.0425
C 3.1127 0.3991 0.0883
H -3.3172 0.2221 -1.2229
H -2.2835 1.5426 -2.6609
H -4.0223 1.3319 -0.0561
H 3.6797 -2.6734 1.3675
C -1.4443 2.0854 -2.2300
H 0.6245 0.9620 1.3065
C -1.8844 1.2064 0.0446
H 4.5444 -0.4483 1.4911
H -3.5283 -0.2568 1.7816
H -1.3596 3.0298 -2.7632
H 1.7878 -1.1772 1.9286
H -1.8599 1.5836 1.0719
H 1.6320 -0.6678 -1.0597
H -2.3612 -2.3728 1.3641
C 3.3001 -1.9883 0.6108
H -2.2629 -2.0070 -0.3679
O -1.0671 -0.9055 0.9006
H 0.7429 1.5641 -0.3417
H -0.5339 1.5046 -2.4214
C 1.8795 -1.5066 0.8892
H -0.8082 -0.3185 -1.0503
H 4.9530 -0.7835 -0.1779
H -0.9680 2.9507 -0.4585
H 1.1168 -2.2622 0.7195
C -3.2521 0.5727 -0.1887
H 3.0517 1.1799 0.8495
C 0.5926 0.6598 0.2545

Frequencies (harmonic, cm-1): 13, 23, 65, 80, 105, 127, 182, 197, 227, 240, 255, 286, 344, 396, 416, 427, 449, 474, 571, 581, 596, 635, 757, 775, 811, 836, 860, 878, 892, 911, 914, 942, 953, 979, 987, 995, 1012, 1044, 1050, 1079, 1105, 1116, 1120, 1145, 1151, 1162, 1167, 1192, 1210, 1211, 1221, 1232, 1256, 1262, 1283, 1295, 1310, 1314, 1322, 1328, 1341, 1347, 1348, 1366, 1376, 1382, 1397, 1406, 1415, 1419, 1460, 1472, 1484, 1491, 1495, 1496, 1499, 1500, 1507, 1510, 1523, 1532, 2950, 2974, 2983, 2995, 3016, 3022, 3027, 3032, 3036, 3037, 3040, 3058, 3064, 3083, 3084, 3085, 3095, 3096, 3102, 3110, 3124, 3126, 3550
Zero-point energy: 214.7 kcal/mol
Entropy at 298.15 K (vibrations below 60 cm^-1 counted as 60): 500.3 J/(mol K)
Rotational constants (GHz): 1.158, 0.387, 0.309

### CC#CC[SiH2]c1ccc(C)cc1, C11H14Si

26
CC#CC[SiH2]c1ccc(C)cc1
H 1.1980 -3.2466 2.2320
H 0.9802 0.9778 0.5867
C -0.5285 1.6902 -0.7494
C 0.8763 -2.5635 1.4431
C -2.3715 2.4876 -2.2730
H 0.2928 -3.1465 0.7278
C 4.0700 -0.7100 -0.3919
C -1.8457 1.5818 -1.1961
H -2.7992 3.3930 -1.8403
H 3.7781 0.2828 -0.7322
H 0.1275 2.4219 -1.2042
H 4.9069 -0.5993 0.2953
C -0.8706 -0.0865 0.8718
C 2.0288 -1.9588 0.7871
H -3.1525 1.9970 -2.8509
H 0.5776 -0.4772 3.1777
Si -0.2233 -1.2260 2.1883
C -0.0487 0.8733 0.2664
H -2.8574 -0.9163 0.8654
H -1.5781 2.7898 -2.9542
C 2.9511 -1.3855 0.2593
H 4.4144 -1.2750 -1.2563
H -3.6939 0.5274 -0.9325
H -1.3726 -1.8725 2.8597
C -2.6691 0.6298 -0.5984
C -2.1907 -0.1886 0.4188

Frequencies (harmonic, cm-1): 15, 27, 29, 39, 66, 84, 154, 180, 210, 246, 306, 347, 358, 375, 401, 433, 490, 548, 620, 646, 674, 690, 733, 763, 805, 814, 818, 861, 892, 953, 969, 989, 1008, 1042, 1057, 1057, 1064, 1130, 1139, 1155, 1171, 1211, 1212, 1245, 1295, 1345, 1417, 1420, 1422, 1446, 1492, 1494, 1497, 1497, 1541, 1602, 1652, 2232, 2247, 2310, 3036, 3039, 3044, 3085, 3106, 3114, 3120, 3128, 3160, 3163, 3177, 3181
Zero-point energy: 131.9 kcal/mol
Entropy at 298.15 K (vibrations below 60 cm^-1 counted as 60): 500.6 J/(mol K)
Rotational constants (GHz): 1.179, 0.475, 0.363

### O/N=C/c1cnc(O)nc1, C5H5N3O2

15
O/N=C/c1cnc(O)nc1
N -2.2831 1.0926 -0.2718
C -1.0609 1.3896 -0.0523
C -0.0471 0.3446 0.0240
O -3.0661 2.2468 -0.3078
H 2.3955 -3.2737 0.0853
N 2.2491 -0.2498 0.3698
N 0.6250 -1.9412 -0.0883
H 1.5799 1.6901 0.4470
H -3.9475 1.9001 -0.4635
C 1.8593 -1.5013 0.1740
H -1.3252 -1.3478 -0.3741
C 1.2810 0.6601 0.2903
H -0.7617 2.4269 0.0800
C -0.3194 -1.0120 -0.1615
O 2.8212 -2.4249 0.2490

Frequencies (harmonic, cm-1): 59, 121, 133, 199, 361, 399, 404, 417, 428, 486, 538, 570, 640, 667, 821, 861, 900, 947, 983, 998, 1004, 1061, 1176, 1248, 1256, 1296, 1362, 1385, 1426, 1458, 1510, 1618, 1652, 1684, 3122, 3165, 3198, 3799, 3841
Zero-point energy: 67.5 kcal/mol
Entropy at 298.15 K (vibrations below 60 cm^-1 counted as 60): 381.9 J/(mol K)
Rotational constants (GHz): 5.352, 0.651, 0.581

### CS(=O)(=O)CC(=O)COS(C)(=O)=O, C5H10O6S2

23
CS(=O)(=O)CC(=O)COS(C)(=O)=O
C 3.2451 1.1131 -0.7401
O 1.7463 -0.9929 -0.8133
H 3.3542 1.0033 -1.8145
H -2.1631 1.5550 -0.8962
C -3.0820 1.1964 -0.4421
H 4.1510 1.5273 -0.3053
H -0.0474 -1.9093 -0.6641
H 0.8713 -1.8743 0.8540
H -3.3791 1.8162 0.3987
H 2.3708 1.7012 -0.4850
C -0.1719 -0.0745 0.3842
O 2.7415 -0.3889 1.3390
C -1.4220 -0.3473 1.1948
O -2.4581 -1.2677 -0.9962
O -3.9666 -0.8302 0.9309
H -1.5912 0.4471 1.9177
H -3.8813 1.1400 -1.1775
H -1.3984 -1.3142 1.6973
O 4.1302 -1.3033 -0.4920
S 3.0572 -0.4875 -0.0495
O 0.1407 1.0485 0.0712
C 0.6019 -1.3015 -0.0335
S -2.8494 -0.4566 0.1212

Frequencies (harmonic, cm-1): 34, 39, 60, 70, 101, 148, 187, 209, 218, 239, 262, 292, 322, 328, 353, 375, 438, 479, 484, 516, 534, 571, 666, 706, 740, 772, 821, 828, 923, 978, 982, 993, 1004, 1012, 1063, 1119, 1188, 1210, 1213, 1256, 1307, 1360, 1366, 1385, 1412, 1416, 1447, 1459, 1461, 1464, 1468, 1474, 1789, 3065, 3066, 3074, 3079, 3123, 3154, 3171, 3177, 3183, 3200
Zero-point energy: 105.6 kcal/mol
Entropy at 298.15 K (vibrations below 60 cm^-1 counted as 60): 504.4 J/(mol K)
Rotational constants (GHz): 1.843, 0.281, 0.273

### O=N[C@H](Cc1ccc(C(F)(F)F)cc1)C(=O)O, C10H8F3NO3

25
O=N[C@H](Cc1ccc(C(F)(F)F)cc1)C(=O)O
F 2.2528 4.1507 -0.2035
H 0.3054 -2.3433 -1.2107
F 0.3192 4.6183 0.6266
C 1.7472 1.4346 -0.1777
C 0.3246 -0.3409 0.6505
N -0.5018 -4.0029 -0.2730
H 2.6843 1.7607 -0.6047
O -2.6476 -1.7575 -0.0497
C -0.6591 0.6037 0.9418
O -1.8818 -2.0066 -2.1450
H -2.7931 -1.7501 -2.3392
C 1.5284 0.0906 0.0923
H -0.6687 -1.9500 1.6681
H 0.9985 -2.2927 1.2305
F 0.5019 4.0967 -1.4514
H -1.5958 0.2791 1.3730
C 0.7550 2.3630 0.1155
C 0.9602 3.8089 -0.2231
H -1.2117 2.6774 0.9115
H 2.3063 -0.6300 -0.1258
C -1.7608 -2.0335 -0.8114
C -0.3821 -2.4895 -0.3762
O -0.2168 -4.4309 0.8103
C -0.4476 1.9506 0.6770
C 0.0832 -1.8066 0.8945

Frequencies (harmonic, cm-1): 9, 27, 35, 48, 60, 83, 118, 169, 186, 209, 256, 278, 347, 354, 396, 411, 418, 468, 528, 584, 585, 604, 619, 628, 646, 698, 724, 754, 776, 809, 842, 850, 860, 894, 978, 990, 996, 1039, 1091, 1112, 1132, 1154, 1177, 1201, 1208, 1208, 1228, 1236, 1310, 1336, 1349, 1359, 1362, 1420, 1451, 1484, 1561, 1605, 1629, 1670, 1818, 3072, 3081, 3129, 3174, 3194, 3211, 3211, 3760
Zero-point energy: 108.9 kcal/mol
Entropy at 298.15 K (vibrations below 60 cm^-1 counted as 60): 531.2 J/(mol K)
Rotational constants (GHz): 1.107, 0.202, 0.192